# Isomers, computed (isolated molecules, 298.15 K)

## C10H13NOS (±2 kJ/mol)

isomer: enthalpy above the lowest of these (kJ/mol)
CSCOC(=N)Cc1ccccc1: 0
c1ccc(O[C@H]2CNCSC2)cc1: 21
C/N=C(/COc1ccccc1)SC: 61
Cc1ccc(N2C[C@H]2[S@](C)=O)cc1: 153
C[S@](=O)[C@H]1C[N@]1Cc1ccccc1: 166

## C10H16ClN7O3 (±1.3 kJ/mol)

NC(=O)n1nnnc1NC(=O)[C@]1(CCO)CC[C@@H](Cl)NC1: 0
NC(=O)n1nnnc1NC(=O)[C@]1(CCO)CC[C@H](Cl)NC1: 9

## C14H26BFN4O3Si (±1.4 kJ/mol)

C[C@]1(Nc2ncc([Si](C)(C)C)[nH]2)[C@H](B(O)O)C[C@@H]2NCOC[C@@]21F: 0
C[C@]1(Nc2ncc([Si](C)(C)C)[nH]2)[C@H](B(O)O)C[C@H]2NCOC[C@]21F: 4
C[C@]1(Nc2ncc([Si](C)(C)C)[nH]2)[C@H](B(O)O)C[C@@H]2NCOC[C@]21F: 7
C[C@]1(Nc2ncc([Si](C)(C)C)[nH]2)[C@@H](B(O)O)C[C@H]2NCOC[C@]21F: 18

## C6H9BrO2 (±0.8 kJ/mol)

O=C(O)[C@H]1CC[C@H](Br)C1: 0
O=C(O)[C@H]1CC[C@@H](Br)C1: 4

## C12H15NO2 (±1 kJ/mol)

COc1ccc(/C=C/C(=O)CCN)cc1: 0
COc1ccc(/C=C\C(=O)CCN)cc1: 19

## C9H17NO2 (±0.9 kJ/mol)

C=C[C@H](O/C=C\CCO)N(C)C: 0
C=C[C@H](O/C=C/CCO)N(C)C: 6

## C13H21F2NO2S2 (±1.3 kJ/mol)

O=S(=O)([C@H]1CCS1)[C@H]1CN[C@H]2CCC[C@@]12CCC(F)F: 0
O=S(=O)([C@H]1CCS1)[C@H]1CN[C@@H]2CCC[C@@]21CCC(F)F: 2
O=S(=O)([C@H]1CCS1)[C@H]1CN[C@@H]2CCC[C@]21CCC(F)F: 42
O=S(=O)([C@H]1CCS1)[C@H]1CN[C@H]2CCC[C@]12CCC(F)F: 48

## C6H10O2 (±0.8 kJ/mol)

C=COC/C=C/CO: 0
C=COC/C=C\CO: 6